Effects of one substituent, calculated (gas phase, 298.15 K, from a machine-learned potential, ±0.5 kcal/mol)

Bond dissociation enthalpy:

| substituent | molecule | product | bond dissociation enthalpy (kcal/mol) |
| --- | --- | --- | --- |
| amino | NCSCC1CC1 | N[CH]SCC1CC1 + [H] | 89.4 |
| H | CSCC1CC1 | [CH2]SCC1CC1 + [H] | 93.7 |
| hydroxymethyl | OCCSCC1CC1 | OC[CH]SCC1CC1 + [H] | 94.3 |
| propargyl | C#CCCSCC1CC1 | C#CC[CH]SCC1CC1 + [H] | 94.7 |
| fluoro | FCSCC1CC1 | F[CH]SCC1CC1 + [H] | 95.8 |

| substituent | molecule | product | bond dissociation enthalpy (kcal/mol) |
| --- | --- | --- | --- |
| methoxy | COCCCCP(=O)(OC)OC | COCC[CH]CP(=O)(OC)OC + [H] | 96.4 |
| aminomethyl | COP(=O)(CCCCCN)OC | COP(=O)(C[CH]CCCN)OC + [H] | 97.0 |
| fluoro | COP(=O)(CCCCF)OC | COP(=O)(C[CH]CCF)OC + [H] | 98.1 |
| trifluoromethyl | COP(=O)(CCCCC(F)(F)F)OC | COP(=O)(C[CH]CCC(F)(F)F)OC + [H] | 98.1 |
| nitro | COP(=O)(CCCC[N+](=O)[O-])OC | COP(=O)(C[CH]CC[N+](=O)[O-])OC + [H] | 98.2 |

Proton affinity:

| substituent | molecule | product | proton affinity (kcal/mol) |
| --- | --- | --- | --- |
| bromo | Brc1ccccn1 (2-bromopyridine) | Brc1cccc[nH+]1 | 216.5 |
| methoxycarbonyl | COC(=O)c1ccccn1 (2-methoxycarbonylpyridine) | COC(=O)c1cccc[nH+]1 | 225.4 |
| ethyl | CCc1ccccn1 (2-ethylpyridine) | CCc1cccc[nH+]1 | 227.3 |
| phenyl | c1ccc(-c2ccccn2)cc1 (2-phenylpyridine) | c1ccc(-c2cccc[nH+]2)cc1 | 228.6 |
| dimethylamino | CN(C)c1ccccn1 (2-dimethylaminopyridine) | CN(C)c1cccc[nH+]1 | 232.9 |